## Computed isomers of C15H21NO (gas phase, 298.15 K, ±1.1 kJ/mol)

{"isomer": "CNc1ccccc1O[C@]12CCC[C@@H]1CCC2", "delta_h_relative_to_the_lowest_isomer_listed_kj_per_mol": 32.3}
{"isomer": "CNc1ccccc1O[C@]12CCC[C@H]1CCC2", "delta_h_relative_to_the_lowest_isomer_listed_kj_per_mol": 0.0}